Calculated enthalpies of isomers (gas phase, 298.15 K)

C12H11NO5 (±0.3 kcal/mol):

| isomer | enthalpy above the lowest of these (kcal/mol) |
| --- | --- |
| O=C(O)[C@H]1CC[C@@H](c2ccc([N+](=O)[O-])cc2)C1=O | 0.0 |
| O=C(O)[C@H]1CC[C@H](c2ccc([N+](=O)[O-])cc2)C1=O | 0.3 |

C15H18N4OS (±0.3 kcal/mol):

| isomer | enthalpy above the lowest of these (kcal/mol) |
| --- | --- |
| c1nnc2ccc(O[C@H]3CSC[C@@H]4CCNC[C@H]43)cc2n1 | 1.6 |
| c1nnc2ccc(O[C@H]3CSC[C@@H]4CCNC[C@@H]43)cc2n1 | 0.9 |
| c1nnc2ccc(O[C@H]3CSC[C@H]4CCNC[C@@H]43)cc2n1 | 0.0 |
| c1nnc2ccc(O[C@H]3CSC[C@H]4CCNC[C@H]43)cc2n1 | 4.1 |

C12H16O (±0.2 kcal/mol):

| isomer | enthalpy above the lowest of these (kcal/mol) |
| --- | --- |
| C=C(/C=C/c1ccco1)C(C)(C)C | 0.0 |
| C=C(/C=C\c1ccco1)C(C)(C)C | 3.0 |

C12H16O (±0.6 kcal/mol):

| isomer | enthalpy above the lowest of these (kcal/mol) |
| --- | --- |
| c1ccc(C[C@H]2CCCCO2)cc1 | 0.0 |
| c1ccc(CC2CCOCC2)cc1 | 2.0 |